## Proton affinities of COCN=CCCc1ccccc1, computed (gas phase, 298.15 K, ±2 kJ/mol)

ion formed: atom | proton affinity (kJ/mol)
COC[NH+]=CCCc1ccccc1: N | 959
C[OH+]CN=CCCc1ccccc1: O | 868